Calculated bond strengths (isolated molecules, 298.15 K, some bonds left out, from a machine-learned potential, ±0.02 eV)

CSCN(C)C(=O)COC(C)=O

bond	radicals formed	bond dissociation enthalpy (eV)
C-S	methyl radical ([CH3]) + CC(=O)OCC(=O)N(C)C[S]	3.303
C-S	C[S] + [CH2]N(C)C(=O)COC(C)=O	2.940
C-N	[CH2]SC + C[N]C(=O)COC(C)=O	3.641
C-N	CSC[N]C(=O)COC(C)=O + methyl radical ([CH3])	3.817
C-N	C[N]CSC + CC(=O)OC[C]=O	4.034
C-C	CSCN(C)[C]=O + [CH2]OC(C)=O	3.650
C-O	[CH2]C(=O)N(C)CSC + CC([O])=O	3.672
C-O	CSCN(C)C(=O)C[O] + acetyl radical (C[C]=O)	4.390
C-C	CSCN(C)C(=O)CO[C]=O + methyl radical ([CH3])	4.194
C-H	[CH2]SCN(C)C(=O)COC(C)=O + hydrogen atom ([H])	4.127
C-H	CS[CH]N(C)C(=O)COC(C)=O + hydrogen atom ([H])	4.051
C-H	[CH2]N(CSC)C(=O)COC(C)=O + hydrogen atom ([H])	4.066
C-H	CSCN(C)C(=O)[CH]OC(C)=O + hydrogen atom ([H])	4.106
C-H	[CH2]C(=O)OCC(=O)N(C)CSC + hydrogen atom ([H])	4.289

O=CC(=O)c1ccc(C(F)(F)F)cc1

bond	radicals formed	bond dissociation enthalpy (eV)
C-C	formyl radical ([CH]=O) + O=[C]c1ccc(C(F)(F)F)cc1	3.103
C-C	O=[C]C=O + FC(F)(F)c1cc[c]cc1	4.133
C-C	O=CC(=O)c1cc[c]cc1 + F[C](F)F	4.738
C-F	O=CC(=O)c1ccc([C](F)F)cc1 + fluorine atom ([F])	5.028
C-H	O=[C]C(=O)c1ccc(C(F)(F)F)cc1 + hydrogen atom ([H])	3.752
C-H	O=CC(=O)c1[c]cc(C(F)(F)F)cc1 + hydrogen atom ([H])	4.894
C-H	O=CC(=O)c1c[c]c(C(F)(F)F)cc1 + hydrogen atom ([H])	4.957

CC(O)(C#N)COc1ccccc1

bond	radicals formed	bond dissociation enthalpy (eV)
C-C	methyl radical ([CH3]) + N#C[C](O)COc1ccccc1	3.492
C-O	C[C](C#N)COc1ccccc1 + hydroxyl radical ([OH])	3.790
C-C	C[C](O)COc1ccccc1 + [C]#N	4.868
C-C	C[C](O)C#N + [CH2]Oc1ccccc1	3.284
C-O	[CH2]C(C)(O)C#N + phenoxy radical ([O]c1ccccc1)	2.988
C-O	CC(O)(C#N)C[O] + phenyl radical ([c]1ccccc1)	4.431
C-H	[CH2]C(O)(C#N)COc1ccccc1 + hydrogen atom ([H])	4.530
O-H	CC([O])(C#N)COc1ccccc1 + hydrogen atom ([H])	4.792
C-H	CC(O)(C#N)[CH]Oc1ccccc1 + hydrogen atom ([H])	4.238
C-H	CC(O)(C#N)COc1[c]cccc1 + hydrogen atom ([H])	4.885
C-H	CC(O)(C#N)COc1c[c]ccc1 + hydrogen atom ([H])	4.887
C-H	CC(O)(C#N)COc1cc[c]cc1 + hydrogen atom ([H])	4.936

CSc1cccc(C(=O)NCN)c1

bond	radicals formed	bond dissociation enthalpy (eV)
C-S	methyl radical ([CH3]) + NCNC(=O)c1cccc([S])c1	2.950
C-S	C[S] + NCNC(=O)c1c[c]ccc1	3.768
C-C	CSc1c[c]ccc1 + NCN[C]=O	4.396
C-N	CSc1cccc([C]=O)c1 + [NH]CN	4.189
C-N	CSc1cccc(C([NH])=O)c1 + [CH2]N	3.945
C-N	[CH2]NC(=O)c1cccc(SC)c1 + amino radical ([NH2])	3.577
C-H	[CH2]Sc1cccc(C(=O)NCN)c1 + hydrogen atom ([H])	4.099
C-H	CSc1[c]ccc(C(=O)NCN)c1 + hydrogen atom ([H])	4.897
C-H	CSc1c[c]cc(C(=O)NCN)c1 + hydrogen atom ([H])	4.891
C-H	CSc1cc[c]c(C(=O)NCN)c1 + hydrogen atom ([H])	4.829
N-H	CSc1cccc(C(=O)[N]CN)c1 + hydrogen atom ([H])	4.622
C-H	CSc1cccc(C(=O)N[CH]N)c1 + hydrogen atom ([H])	4.033
N-H	CSc1cccc(C(=O)NC[NH])c1 + hydrogen atom ([H])	4.410
C-H	CSc1[c]c(C(=O)NCN)ccc1 + hydrogen atom ([H])	4.846

C=C(C)COCOCCCO

bond	radicals formed	bond dissociation enthalpy (eV)
C-C	C=[C]COCOCCCO + methyl radical ([CH3])	4.390
C-C	C=[C]C + [CH2]OCOCCCO	4.118
C-O	[CH2]C(=C)C + [O]COCCCO	3.076
C-O	C=C(C)C[O] + [CH2]OCCCO	3.823
C-O	[CH2]OCC(=C)C + [O]CCCO	3.832
C-O	C=C(C)COC[O] + [CH2]CCO	3.722
C-C	[CH2]OCOCC(=C)C + [CH2]CO	3.830
C-C	[CH2]COCOCC(=C)C + [CH2]O	3.792
C-O	[CH2]CCOCOCC(=C)C + hydroxyl radical ([OH])	4.103
C-H	[CH]=C(C)COCOCCCO + hydrogen atom ([H])	4.828
C-H	[CH2]C(=C)COCOCCCO + hydrogen atom ([H])	3.849
C-H	C=C(C)CO[CH]OCCCO + hydrogen atom ([H])	4.225
C-H	C=C(C)COCO[CH]CCO + hydrogen atom ([H])	4.185
C-H	C=C(C)COCOC[CH]CO + hydrogen atom ([H])	4.318
C-H	C=C(C)COCOCC[CH]O + hydrogen atom ([H])	4.148
O-H	C=C(C)COCOCCC[O] + hydrogen atom ([H])	4.567

COc1ccc(C=CC2CC2Cl)cc1

bond	radicals formed	bond dissociation enthalpy (eV)
C-O	methyl radical ([CH3]) + [O]c1ccc(C=CC2CC2Cl)cc1	2.636
C-O	methoxy radical (C[O]) + ClC1CC1C=Cc1cc[c]cc1	4.438
C-C	COc1cc[c]cc1 + [CH]=CC1CC1Cl	5.164
C-C	[CH]=Cc1ccc(OC)cc1 + ClC1[CH]C1	4.779
C-Cl	COc1ccc(C=CC2[CH]C2)cc1 + chlorine atom ([Cl])	3.953
C-H	[CH2]Oc1ccc(C=CC2CC2Cl)cc1 + hydrogen atom ([H])	4.250
C-H	COc1[c]cc(C=CC2CC2Cl)cc1 + hydrogen atom ([H])	4.873
C-H	COc1c[c]c(C=CC2CC2Cl)cc1 + hydrogen atom ([H])	4.842
C-H	COc1ccc([C]=CC2CC2Cl)cc1 + hydrogen atom ([H])	4.523
C-H	COc1ccc(C=[C]C2CC2Cl)cc1 + hydrogen atom ([H])	4.658
C-H	COc1ccc(C=C[C]2CC2Cl)cc1 + hydrogen atom ([H])	3.935
C-H	COc1ccc(C=CC2[CH]C2Cl)cc1 + hydrogen atom ([H])	4.737
C-H	COc1ccc(C=CC2C[C]2Cl)cc1 + hydrogen atom ([H])	4.513

CN(C)COC(=O)c1ccccc1

bond	radicals formed	bond dissociation enthalpy (eV)
C-N	methyl radical ([CH3]) + C[N]COC(=O)c1ccccc1	3.555
C-N	C[N]C + [CH2]OC(=O)c1ccccc1	3.629
C-O	[CH2]N(C)C + [O]C(=O)c1ccccc1	3.715
C-O	CN(C)C[O] + O=[C]c1ccccc1	4.352
C-C	CN(C)CO[C]=O + phenyl radical ([c]1ccccc1)	4.587
C-H	[CH2]N(C)COC(=O)c1ccccc1 + hydrogen atom ([H])	4.069
C-H	CN(C)[CH]OC(=O)c1ccccc1 + hydrogen atom ([H])	4.164
C-H	CN(C)COC(=O)c1[c]cccc1 + hydrogen atom ([H])	4.928
C-H	CN(C)COC(=O)c1c[c]ccc1 + hydrogen atom ([H])	4.894
C-H	CN(C)COC(=O)c1cc[c]cc1 + hydrogen atom ([H])	4.889

CC(=O)NCNc1cccc(C(C)=O)c1

bond	radicals formed	bond dissociation enthalpy (eV)
C-C	methyl radical ([CH3]) + CC(=O)c1cccc(NCN[C]=O)c1	3.878
C-N	acetyl radical (C[C]=O) + CC(=O)c1cccc(NC[NH])c1	4.222
C-N	CC([NH])=O + [CH2]Nc1cccc(C(C)=O)c1	3.895
C-N	[CH2]NC(C)=O + CC(=O)c1cccc([NH])c1	3.063
C-N	CC(=O)NC[NH] + CC(=O)c1c[c]ccc1	4.440
C-C	CC(=O)NCNc1c[c]ccc1 + acetyl radical (C[C]=O)	4.226
C-C	CC(=O)NCNc1cccc([C]=O)c1 + methyl radical ([CH3])	3.639
C-H	[CH2]C(=O)NCNc1cccc(C(C)=O)c1 + hydrogen atom ([H])	4.340
N-H	CC(=O)[N]CNc1cccc(C(C)=O)c1 + hydrogen atom ([H])	4.688
C-H	CC(=O)N[CH]Nc1cccc(C(C)=O)c1 + hydrogen atom ([H])	4.058
N-H	CC(=O)NC[N]c1cccc(C(C)=O)c1 + hydrogen atom ([H])	3.916
C-H	CC(=O)NCNc1[c]ccc(C(C)=O)c1 + hydrogen atom ([H])	4.843
C-H	CC(=O)NCNc1c[c]cc(C(C)=O)c1 + hydrogen atom ([H])	4.872
C-H	CC(=O)NCNc1cc[c]c(C(C)=O)c1 + hydrogen atom ([H])	4.896
C-H	[CH2]C(=O)c1cccc(NCNC(C)=O)c1 + hydrogen atom ([H])	4.190
C-H	CC(=O)NCNc1[c]c(C(C)=O)ccc1 + hydrogen atom ([H])	4.812